**Proton affinities, computed (gas phase, 298.15 K, from a machine-learned potential, ±2 kJ/mol)**

**COC(=O)CSSCC(C)(C)C**

ion formed: atom, proton affinity (kJ/mol)
- COC(=[OH+])CSSCC(C)(C)C: O, 858.2
- COC(=O)CS[SH+]CC(C)(C)C: S, 850.9
- COC(=O)C[SH+]SCC(C)(C)C: S, 830.6
- C[OH+]C(=O)CSSCC(C)(C)C: O, 806.5

**O=C(O)c1cccc(Cl)n1**

- O=C(O)c1cccc(Cl)[nH+]1: N, 890.7
- OC(=[OH+])c1cccc(Cl)n1: O, 832.3

**C=C(C)CC(=O)CC(O)C1CC1**

- C=C(C)CC(=[OH+])CC(O)C1CC1: O, 894.3

**Nc1cccc(C(=O)OCC2CC2)c1**

- [NH3+]c1cccc(C(=O)OCC2CC2)c1: N, 878.4
- Nc1cccc(C(=[OH+])OCC2CC2)c1: O, 877.6
- Nc1cccc(C(=O)[OH+]CC2CC2)c1: O, 798.0

**CCc1cc(CN)nc(NC(C)=O)c1**

- CCc1cc(CN)[nH+]c(NC(C)=O)c1: N, 1004.4
- CCc1cc(C[NH3+])nc(NC(C)=O)c1: N, 971.0

**C=CC=C(C=C)C(=O)CC**

- C=CC=C(C=C)C(=[OH+])CC: O, 875.8

**CC1CCC(=O)C(Cl)C1**

- CC1CCC(=[OH+])C(Cl)C1: O, 835.7